**Bonds broken and formed (computed, isolated molecules, 298.15 K, bond dissociation enthalpies in kcal/mol, ±0.5 kcal/mol)**

C=CCC=CSC(C#N)C=C + O → C=CO + C=CCC=CSCC#N: ΔH 9.5 kcal/mol
  broken: C-C in C=CCC=CSC(C#N)C=C 85.0, O-H in O 118.6
  formed: C-O in C=CO 109.7, C-H in C=CCC=CSCC#N 84.4

C=CCSC=C + CCl → C=CCSC + C=CCl: ΔH 0.4 kcal/mol
  broken: S-C in C=CCSC=C 86.2, C-Cl in CCl 83.6
  formed: S-C in C=CCSC 74.8, C-Cl in C=CCl 94.6

C=CCSC=CB(O)O + N → C=CN + CSC=CB(O)O: ΔH 5.1 kcal/mol
  broken: C-C in C=CCSC=CB(O)O 94.2, N-H in N 107.2
  formed: C-N in C=CN 102.1, C-H in CSC=CB(O)O 94.2